Computed geometry and vibrations (isolated molecules, Å, at the energy minimum):

NCC(=O)/C=C(\O)C=O, C5H7NO3

16
NCC(=O)/C=C(\O)C=O C5H7NO3
N -2.33 1.11 -1.80
C -1.23 1.29 -0.87
C -0.51 0.03 -0.43
O -0.86 -1.07 -0.85
C 0.59 0.18 0.51
C 1.26 -0.91 0.94
O 1.00 -2.16 0.57
C 2.40 -0.82 1.90
O 2.79 0.22 2.36
H -3.01 0.48 -1.40
H -1.99 0.65 -2.63
H -1.59 1.80 0.03
H -0.49 1.96 -1.31
H 0.89 1.15 0.87
H 0.24 -2.10 -0.06
H 2.85 -1.79 2.17

Harmonic vibrations (cm^-1): 53, 94, 122, 134, 178, 201, 230, 324, 380, 484, 517, 605, 614, 740, 818, 900, 901, 916, 936, 968, 1015, 1109, 1165, 1177, 1204, 1363, 1378, 1394, 1425, 1458, 1466, 1657, 1679, 1701, 1774, 2988, 3037, 3077, 3222, 3306, 3512, 3588
Zero-point energy: 322 kJ/mol
Entropy at 298.15 K (vibrations below 60 cm^-1 counted as 60): 402.6 J/(mol K)
Rotational constants (GHz): 3.898, 0.824, 0.685

NCC(=O)/C=C(\O)c1ccc(C(F)(F)F)cc1, C11H10F3NO2

27
NCC(=O)/C=C(\O)c1ccc(C(F)(F)F)cc1 C11H10F3NO2
N 0.33 -0.49 -5.50
C -0.30 -0.38 -4.21
C 0.63 -0.20 -3.02
O 1.85 -0.11 -3.20
C 0.04 -0.14 -1.70
C 0.82 0.02 -0.60
O 2.14 0.14 -0.68
C 0.30 0.09 0.78
C 1.09 0.66 1.78
C 0.62 0.75 3.08
C -0.65 0.27 3.39
C -1.14 0.32 4.81
F -0.66 1.38 5.46
F -2.47 0.37 4.88
F -0.75 -0.77 5.49
C -1.45 -0.30 2.40
C -0.97 -0.39 1.10
H 0.96 0.29 -5.63
H 0.92 -1.31 -5.52
H -0.92 -1.26 -4.02
H -0.99 0.47 -4.20
H -1.03 -0.20 -1.61
H 2.35 0.09 -1.65
H 2.08 1.02 1.53
H 1.23 1.19 3.85
H -2.43 -0.68 2.65
H -1.59 -0.85 0.35

Harmonic vibrations (cm^-1): 7, 30, 44, 57, 75, 110, 129, 167, 196, 197, 226, 250, 345, 352, 378, 401, 411, 427, 485, 514, 563, 586, 601, 642, 650, 694, 720, 758, 778, 793, 833, 854, 873, 915, 918, 946, 975, 984, 999, 1035, 1082, 1098, 1124, 1137, 1174, 1181, 1186, 1209, 1211, 1291, 1325, 1343, 1357, 1373, 1396, 1407, 1440, 1464, 1472, 1556, 1623, 1654, 1671, 1680, 1692, 3036, 3078, 3179, 3202, 3208, 3217, 3225, 3228, 3508, 3584
Zero-point energy: 524 kJ/mol
Entropy at 298.15 K (vibrations below 60 cm^-1 counted as 60): 532.5 J/(mol K)
Rotational constants (GHz): 1.635, 0.153, 0.144

NCC(=O)/C=C(/O)c1ccc([N+](=O)[O-])cc1, C10H10N2O4

26
NCC(=O)/C=C(/O)c1ccc([N+](=O)[O-])cc1 C10H10N2O4
N 3.30 -1.95 2.54
C 2.05 -1.31 2.88
C 1.23 -0.78 1.71
O 1.62 -0.92 0.56
C -0.03 -0.13 2.10
C -1.00 0.35 1.30
O -2.18 0.77 1.80
C -0.98 0.51 -0.17
C 0.13 1.05 -0.83
C 0.11 1.22 -2.20
C -1.03 0.84 -2.90
N -1.05 1.01 -4.36
O -0.05 1.47 -4.89
O -2.07 0.68 -4.95
C -2.14 0.30 -2.28
C -2.11 0.15 -0.90
H 3.88 -1.29 2.04
H 3.13 -2.70 1.89
H 1.42 -2.02 3.43
H 2.23 -0.48 3.57
H -0.23 -0.13 3.17
H -2.20 0.60 2.75
H 1.00 1.34 -0.27
H 0.95 1.64 -2.73
H -3.00 0.02 -2.86
H -2.97 -0.25 -0.38

Harmonic vibrations (cm^-1): 27, 33, 46, 60, 71, 124, 145, 158, 196, 208, 253, 283, 310, 342, 411, 419, 444, 488, 520, 550, 554, 623, 627, 663, 707, 728, 771, 777, 825, 848, 869, 880, 906, 915, 965, 986, 996, 1035, 1057, 1122, 1132, 1156, 1170, 1175, 1200, 1238, 1287, 1326, 1343, 1374, 1386, 1396, 1435, 1464, 1466, 1537, 1585, 1638, 1656, 1668, 1680, 1753, 3029, 3070, 3134, 3213, 3228, 3239, 3241, 3508, 3583, 3805
Zero-point energy: 515 kJ/mol
Entropy at 298.15 K (vibrations below 60 cm^-1 counted as 60): 521.4 J/(mol K)
Rotational constants (GHz): 1.027, 0.252, 0.213